# Calculated isomers (isolated molecules, 298.15 K, machine-learned potential, ±0.2 kcal/mol)

## C14H16O2

isomer: ΔH relative to the lowest isomer listed (kcal/mol)
- C=C[C@H](C=O)OC/C=C\c1ccc(C)cc1: 1.6
- C=C[C@H](C=O)OC/C=C/c1ccc(C)cc1: 0.0

## C6H14N2OS2

- CN(C)[C@]1(O)C[C@@H](S)NCS1: 2.5
- CN(C)[C@]1(O)C[C@H](S)NCS1: 0.0